# Computed conformers (gas phase, atoms numbered as in the SMILES, hydrogens last, ±0.4 kJ/mol)

## C=C[C@@H](CC(=O)O)S/C=C/c1ccc(C)cc1

| conformer | shape | relative energy (kJ/mol) |
| --- | --- | --- |
| 1 | C1-C2-C3-C4 -11°; C2-C3-C4-C5 -61°; C3-C4-C5-O6 132°; C4-C5-O7-H24 -179°; C2-C3-S8-C9 -63° | 0.0 |
| 2 | C1-C2-C3-C4 126°; C2-C3-C4-C5 -162°; C3-C4-C5-O6 35°; C4-C5-O7-H24 -179°; C2-C3-S8-C9 -179° | 0.6 |
| 3 | C1-C2-C3-C4 128°; C2-C3-C4-C5 -166°; C3-C4-C5-O6 32°; C4-C5-O7-H24 -177°; C2-C3-S8-C9 68° | 1.2 |
| 4 | C1-C2-C3-C4 -7°; C2-C3-C4-C5 -70°; C3-C4-C5-O6 -38°; C4-C5-O7-H24 178°; C2-C3-S8-C9 164° | 1.6 |
| 5 | C1-C2-C3-C4 -8°; C2-C3-C4-C5 -68°; C3-C4-C5-O6 -37°; C4-C5-O7-H24 177°; C2-C3-S8-C9 -56° | 3.9 |

## C=C[C@@H](CC(=O)O)S/C=C/c1ccc(N)cc1

| conformer | shape | relative energy (kJ/mol) |
| --- | --- | --- |
| 1 | C1-C2-C3-C4 125°; C2-C3-C4-C5 -162°; C3-C4-C5-O6 34°; C4-C5-O7-H24 -180°; C2-C3-S8-C9 -177° | 0.0 |
| 2 | C1-C2-C3-C4 127°; C2-C3-C4-C5 -167°; C3-C4-C5-O6 40°; C4-C5-O7-H24 -178°; C2-C3-S8-C9 67° | 1.6 |
| 3 | C1-C2-C3-C4 128°; C2-C3-C4-C5 -177°; C3-C4-C5-O6 -129°; C4-C5-O7-H24 -180°; C2-C3-S8-C9 66° | 2.7 |
| 4 | C1-C2-C3-C4 -9°; C2-C3-C4-C5 -176°; C3-C4-C5-O6 57°; C4-C5-O7-H24 179°; C2-C3-S8-C9 -70° | 3.8 |
| 5 | C1-C2-C3-C4 113°; C2-C3-C4-C5 -69°; C3-C4-C5-O6 -31°; C4-C5-O7-H24 177°; C2-C3-S8-C9 -66° | 5.8 |

## C=C[C@@H](CC(=O)O)S/C=C/c1ccco1

| conformer | shape | relative energy (kJ/mol) |
| --- | --- | --- |
| 1 | C1-C2-C3-C4 -10°; C2-C3-C4-C5 -167°; C3-C4-C5-O6 31°; C4-C5-O7-H22 -178°; C2-C3-S8-C9 -62° | 0.0 |
| 2 | C1-C2-C3-C4 -9°; C2-C3-C4-C5 179°; C3-C4-C5-O6 -124°; C4-C5-O7-H22 -179°; C2-C3-S8-C9 -64° | 2.1 |
| 3 | C1-C2-C3-C4 123°; C2-C3-C4-C5 -60°; C3-C4-C5-O6 122°; C4-C5-O7-H22 180°; C2-C3-S8-C9 63° | 4.5 |
| 4 | C1-C2-C3-C4 125°; C2-C3-C4-C5 -177°; C3-C4-C5-O6 -130°; C4-C5-O7-H22 -180°; C2-C3-S8-C9 68° | 6.1 |
| 5 | C1-C2-C3-C4 110°; C2-C3-C4-C5 -73°; C3-C4-C5-O6 -27°; C4-C5-O7-H22 177°; C2-C3-S8-C9 -64° | 7.0 |

## C=C[C@@H](CC(C)=O)S/C=C/C1CC1

| conformer | shape | relative energy (kJ/mol) |
| --- | --- | --- |
| 1 | C1-C2-C3-C4 127°; C2-C3-C4-C5 -168°; C3-C4-C5-C6 -134°; C2-C3-S8-C9 67°; C3-S8-C9-C10 132° | 0.0 |
| 2 | C1-C2-C3-C4 -7°; C2-C3-C4-C5 -171°; C3-C4-C5-C6 -125°; C2-C3-S8-C9 156°; C3-S8-C9-C10 146° | 1.7 |
| 3 | C1-C2-C3-C4 121°; C2-C3-C4-C5 -72°; C3-C4-C5-C6 160°; C2-C3-S8-C9 63°; C3-S8-C9-C10 152° | 3.1 |
| 4 | C1-C2-C3-C4 126°; C2-C3-C4-C5 -159°; C3-C4-C5-C6 -154°; C2-C3-S8-C9 -176°; C3-S8-C9-C10 123° | 3.2 |
| 5 | C1-C2-C3-C4 118°; C2-C3-C4-C5 -74°; C3-C4-C5-C6 158°; C2-C3-S8-C9 63°; C3-S8-C9-C10 -144° | 4.1 |

## C=C[C@@H](CC(C)=O)S/C=C\C1CC1

| conformer | shape | relative energy (kJ/mol) |
| --- | --- | --- |
| 1 | C1-C2-C3-C4 -7°; C2-C3-C4-C5 -174°; C3-C4-C5-C6 -126°; C2-C3-S8-C9 -66°; C3-S8-C9-C10 -138° | 0.0 |
| 2 | C1-C2-C3-C4 -11°; C2-C3-C4-C5 -70°; C3-C4-C5-C6 158°; C2-C3-S8-C9 -65°; C3-S8-C9-C10 -145° | 5.7 |
| 3 | C1-C2-C3-C4 119°; C2-C3-C4-C5 -73°; C3-C4-C5-C6 158°; C2-C3-S8-C9 62°; C3-S8-C9-C10 -176° | 11.2 |
| 4 | C1-C2-C3-C4 -9°; C2-C3-C4-C5 -71°; C3-C4-C5-C6 158°; C2-C3-S8-C9 -62°; C3-S8-C9-C10 -166° | 13.3 |
| 5 | C1-C2-C3-C4 -8°; C2-C3-C4-C5 -71°; C3-C4-C5-C6 159°; C2-C3-S8-C9 -61°; C3-S8-C9-C10 -168° | 14.0 |

## C=C[C@@H](CC(C)=O)S/C=C/CC(=O)O

| conformer | shape | relative energy (kJ/mol) |
| --- | --- | --- |
| 1 | C1-C2-C3-C4 126°; C2-C3-C4-C5 -157°; C3-C4-C5-C6 -160°; C2-C3-S8-C9 180°; C3-S8-C9-C10 128° | 0.0 |
| 2 | C1-C2-C3-C4 -8°; C2-C3-C4-C5 -172°; C3-C4-C5-C6 -127°; C2-C3-S8-C9 -63°; C3-S8-C9-C10 -143° | 4.8 |
| 3 | C1-C2-C3-C4 120°; C2-C3-C4-C5 -74°; C3-C4-C5-C6 161°; C2-C3-S8-C9 61°; C3-S8-C9-C10 148° | 5.8 |
| 4 | C1-C2-C3-C4 125°; C2-C3-C4-C5 -178°; C3-C4-C5-C6 47°; C2-C3-S8-C9 65°; C3-S8-C9-C10 -143° | 10.3 |
| 5 | C1-C2-C3-C4 117°; C2-C3-C4-C5 -172°; C3-C4-C5-C6 -129°; C2-C3-S8-C9 -57°; C3-S8-C9-C10 142° | 14.4 |